**Geometry and vibrations, computed (isolated molecules, Å, at the energy minimum)**

C[S@](=O)c1cc(C(C)(C)C)n[nH]1, C8H14N2OS

Harmonic vibrations (cm^-1): 20, 47, 86, 117, 163, 215, 236, 237, 252, 287, 297, 302, 340, 341, 368, 408, 450, 495, 512, 611, 614, 693, 697, 740, 812, 849, 948, 951, 958, 966, 975, 984, 1010, 1049, 1058, 1097, 1116, 1175, 1233, 1251, 1268, 1291, 1331, 1385, 1398, 1400, 1426, 1450, 1463, 1468, 1484, 1484, 1495, 1495, 1507, 1510, 1529, 1557, 3028, 3029, 3033, 3044, 3102, 3105, 3106, 3111, 3124, 3128, 3154, 3161, 3270, 3636
Zero-point energy: 567.8 kJ/mol
Entropy at 298.15 K (vibrations below 60 cm^-1 counted as 60): 472.7 J/(mol K)
Rotational constants (GHz): 2.039, 0.410, 0.383

26
C[S@](=O)c1cc(C(C)(C)C)n[nH]1
H -1.38 -0.74 3.57
H 0.97 2.23 -1.99
N -1.04 -0.28 -1.17
H 3.36 0.88 -0.62
H -3.00 -0.54 -0.56
S -2.98 0.30 2.14
H 1.88 -1.81 -0.80
H 1.07 -1.51 -2.33
C 0.01 0.16 -0.47
H -2.33 -1.93 2.62
C 2.39 0.80 -0.13
H 2.11 1.79 0.23
O -4.19 -0.21 1.47
C -1.71 0.18 0.92
H 0.52 0.88 -3.03
H -3.06 -1.10 4.03
C -0.36 0.48 0.86
H 2.76 -1.04 -2.12
C 1.79 -1.11 -1.63
N -2.07 -0.26 -0.30
H 0.26 0.86 1.65
H 2.23 1.30 -2.82
C 1.36 0.27 -1.13
C 1.26 1.23 -2.32
H 2.49 0.13 0.72
C -2.36 -1.01 3.20

C[S@](=O)c1cc([C@H]2CO2)[nH]n1, C6H8N2O2S

Harmonic vibrations (cm^-1): 33, 57, 114, 115, 167, 198, 232, 290, 356, 376, 394, 456, 542, 609, 677, 695, 700, 711, 834, 856, 898, 953, 975, 985, 997, 1046, 1100, 1107, 1122, 1162, 1173, 1184, 1266, 1309, 1326, 1352, 1422, 1442, 1455, 1469, 1492, 1528, 1612, 3045, 3118, 3158, 3159, 3164, 3220, 3282, 3659
Zero-point energy: 374.4 kJ/mol
Entropy at 298.15 K (vibrations below 60 cm^-1 counted as 60): 430.7 J/(mol K)
Rotational constants (GHz): 3.088, 0.469, 0.434

19
C[S@](=O)c1cc([C@H]2CO2)[nH]n1
C -0.14 0.89 -0.23
N 0.09 -1.29 -0.26
H -0.08 -2.27 -0.39
C -1.66 -1.25 -2.87
H 1.98 -0.15 3.02
C -1.84 -0.56 -1.59
H -0.66 -1.52 -3.18
H -2.39 -1.10 -3.66
H -2.70 0.09 -1.47
N 1.11 -0.87 0.50
C 0.97 0.45 0.51
S 2.13 1.52 1.34
O 1.56 2.88 1.23
C 1.78 0.92 2.99
H 2.43 1.46 3.67
O -2.15 -1.95 -1.73
C -0.69 -0.28 -0.72
H 0.73 1.13 3.22
H -0.46 1.90 -0.38